Bond dissociation enthalpy by substituent, computed (gas phase, 298.15 K, from a machine-learned potential, ±0.6 kcal/mol)

{"substituent": "mercapto", "molecule": "C=CC(S)OC(=O)CP(C)C", "product": "C=CC(S)OC(=O)[CH]P(C)C + [H]", "bond_dissociation_enthalpy_kcal_per_mol": 90.4}
{"substituent": "H", "molecule": "C=CCOC(=O)CP(C)C", "product": "C=CCOC(=O)[CH]P(C)C + [H]", "bond_dissociation_enthalpy_kcal_per_mol": 91.3}
{"substituent": "cyanomethyl", "molecule": "C=CC(CC#N)OC(=O)CP(C)C", "product": "C=CC(CC#N)OC(=O)[CH]P(C)C + [H]", "bond_dissociation_enthalpy_kcal_per_mol": 91.4}
{"substituent": "tert-butyl", "molecule": "C=CC(OC(=O)CP(C)C)C(C)(C)C", "product": "C=CC(OC(=O)[CH]P(C)C)C(C)(C)C + [H]", "bond_dissociation_enthalpy_kcal_per_mol": 91.8}
{"substituent": "methylthio", "molecule": "C=CC(OC(=O)CP(C)C)SC", "product": "C=CC(OC(=O)[CH]P(C)C)SC + [H]", "bond_dissociation_enthalpy_kcal_per_mol": 91.9}
{"substituent": "phenyl", "molecule": "C=CC(OC(=O)CP(C)C)c1ccccc1", "product": "C=CC(OC(=O)[CH]P(C)C)c1ccccc1 + [H]", "bond_dissociation_enthalpy_kcal_per_mol": 92.1}
{"substituent": "carboxy", "molecule": "C=CC(OC(=O)CP(C)C)C(=O)O", "product": "C=CC(OC(=O)[CH]P(C)C)C(=O)O + [H]", "bond_dissociation_enthalpy_kcal_per_mol": 92.5}